# Tautomeric equilibria (calculated, gas phase, 298.15 K, machine-learned potential, ±3 kJ/mol)

tautomer A: tautomer B | ΔH (A to B) (kJ/mol) | ΔG (A to B) (kJ/mol)
OC(=Nc1cnco1)c1cccc2ccncc12: O=C(Nc1cnco1)c1cccc2ccncc12 | -31.6 | -32.9
OC(=Nc1cnncn1)N1CC(Br)CCC(N=c2nn[nH]s2)C1: O=C(Nc1cnncn1)N1CC(Br)CCC(Nc2nnns2)C1 | -99.6 | -97.6
OC(=Nc1cnncn1)N1CC(Br)CCC(N=c2[nH]nns2)C1: O=C(Nc1cnncn1)N1CC(Br)CCC(Nc2nnns2)C1 | -42.3 | -42.1
O=C(N=c1cnnc[nH]1)N1CC(Br)CCC(N=c2[nH]nns2)C1: O=C(Nc1cnncn1)N1CC(Br)CCC(Nc2nnns2)C1 | -31.7 | -35.5
O=C(N=c1cn[nH]cn1)N1CC(Br)CCC(N=c2nn[nH]s2)C1: O=C(Nc1cnncn1)N1CC(Br)CCC(Nc2nnns2)C1 | -115.1 | -113.1
OC(Nc1cnno1)=C1CCCCCC1Cl: O=C(Nc1cnno1)C1CCCCCC1Cl | -78.5 | -78.0
OC(N=c1cn[nH]o1)=C1CCCCCC1Cl: O=C(Nc1cnno1)C1CCCCCC1Cl | -153.7 | -154.8
OC(=Nc1cnno1)C1CCCCCC1Cl: O=C(Nc1cnno1)C1CCCCCC1Cl | -38.8 | -40.1
O=C(N=c1cn[nH]o1)C1CCCCCC1Cl: O=C(Nc1cnno1)C1CCCCCC1Cl | -101.1 | -102.1
OC(=Nc1cnns1)c1ccc(F)nc1: O=C(Nc1cnns1)c1ccc(F)nc1 | -44.8 | -44.2
O=C(N=c1cn[nH]s1)c1ccc(F)nc1: O=C(Nc1cnns1)c1ccc(F)nc1 | -10.9 | -13.7
OC(=Nc1cnsc1Oc1cnno1)C12CCNC1CCCOC2: O=C(Nc1cnsc1Oc1cnno1)C12CCNC1CCCOC2 | -46.9 | -49.2
OC(Nc1cnsc1S)=C1CC2CSCCC2CO1: O=C(Nc1cnsc1S)C1CC2CSCCC2CO1 | -104.5 | -103.7
OC(=Nc1c[nH]sc1=S)C1CC2CSCCC2CO1: O=C(Nc1cnsc1S)C1CC2CSCCC2CO1 | -97.7 | -99.4
O=C(NC1C=NSC1=S)C1CC2CSCCC2CO1: O=C(Nc1cnsc1S)C1CC2CSCCC2CO1 | -79.5 | -81.6
O=C(Nc1c[nH]sc1=S)C1CC2CSCCC2CO1: O=C(Nc1cnsc1S)C1CC2CSCCC2CO1 | -35.6 | -38.0
OC(=Nc1cnsn1)c1nnno1: O=C(Nc1cnsn1)c1nnno1 | -35.4 | -37.4
O=C(N=c1cns[nH]1)c1nnno1: O=C(Nc1cnsn1)c1nnno1 | -69.9 | -71.7
O=c1[nH][nH]cc1NC(O)=Nc1coc(C(F)F)c1: O=C(Nc1coc(C(F)F)c1)Nc1cn[nH]c1O | -68.4 | -69.8
O=C(Nc1coc(C(F)F)c1)NC1C=NNC1=O: O=C(Nc1coc(C(F)F)c1)Nc1cn[nH]c1O | -20.1 | -20.9
O=C(Nc1coc(C(F)F)c1)Nc1c[nH]nc1O: O=C(Nc1coc(C(F)F)c1)Nc1cn[nH]c1O | -2.0 | 2.0
O=C(Nc1coc(C(F)F)c1)Nc1c[nH][nH]c1=O: O=C(Nc1coc(C(F)F)c1)Nc1cn[nH]c1O | -12.5 | -11.5
O=C(OCSC1CCCO1)c1oncc1C(O)=Nc1cocc1Cl: O=C(Nc1cocc1Cl)c1cnoc1C(=O)OCSC1CCCO1 | -74.2 | -70.1
OC(=Nc1cocn1)C1CCCOC1: O=C(Nc1cocn1)C1CCCOC1 | -30.9 | -33.0
OC(Nc1cocn1)=C1CCCOC1: O=C(Nc1cocn1)C1CCCOC1 | -112.6 | -111.3
OC(=NC1CCCC2SCSC12)Nc1cocn1: O=C(Nc1cocn1)NC1CCCC2SCSC12 | -71.7 | -71.5
OC(=Nc1cocn1)NC1CCCC2SCSC12: O=C(Nc1cocn1)NC1CCCC2SCSC12 | -35.0 | -36.5